Calculated effects of one substituent (isolated molecules, 298.15 K, ±0.5 kcal/mol)

Bond dissociation enthalpy:

substituent	molecule	product	bond dissociation enthalpy (kcal/mol)
tert-butyl	CN(CC1CC1)C(=O)CC(C)(C)C	CN([CH]C1CC1)C(=O)CC(C)(C)C + [H]	91.5
cyclopropyl	CN(CC1CC1)C(=O)CC1CC1	CN([CH]C1CC1)C(=O)CC1CC1 + [H]	93.1
nitro	CN(CC1CC1)C(=O)C[N+](=O)[O-]	CN([CH]C1CC1)C(=O)C[N+](=O)[O-] + [H]	94.7
hydroxy	CN(CC1CC1)C(=O)CO	CN([CH]C1CC1)C(=O)CO + [H]	92.2
formyl	CN(CC1CC1)C(=O)CC=O	CN([CH]C1CC1)C(=O)CC=O + [H]	92.0
acetyl	CC(=O)CC(=O)N(C)CC1CC1	CC(=O)CC(=O)N(C)[CH]C1CC1 + [H]	92.4
cyano	CN(CC1CC1)C(=O)CC#N	CN([CH]C1CC1)C(=O)CC#N + [H]	93.6
ethyl	CCCC(=O)N(C)CC1CC1	CCCC(=O)N(C)[CH]C1CC1 + [H]	93.1
amino	CN(CC1CC1)C(=O)CN	CN([CH]C1CC1)C(=O)CN + [H]	93.1
benzyl	CN(CC1CC1)C(=O)CCc1ccccc1	CN([CH]C1CC1)C(=O)CCc1ccccc1 + [H]	93.5
ethynyl	C#CCC(=O)N(C)CC1CC1	C#CCC(=O)N(C)[CH]C1CC1 + [H]	92.0
H	CC(=O)N(C)CC1CC1	CC(=O)N(C)[CH]C1CC1 + [H]	93.9
aminomethyl	CN(CC1CC1)C(=O)CCN	CN([CH]C1CC1)C(=O)CCN + [H]	93.0
methylsulfonyl	CN(CC1CC1)C(=O)CS(C)(=O)=O	CN([CH]C1CC1)C(=O)CS(C)(=O)=O + [H]	93.1
phenyl	CN(CC1CC1)C(=O)Cc1ccccc1	CN([CH]C1CC1)C(=O)Cc1ccccc1 + [H]	92.0
isopropyl	CC(C)CC(=O)N(C)CC1CC1	CC(C)CC(=O)N(C)[CH]C1CC1 + [H]	92.7
vinyl	C=CCC(=O)N(C)CC1CC1	C=CCC(=O)N(C)[CH]C1CC1 + [H]	91.9
hydroxymethyl	CN(CC1CC1)C(=O)CCO	CN([CH]C1CC1)C(=O)CCO + [H]	94.6
chloro	CN(CC1CC1)C(=O)CCl	CN([CH]C1CC1)C(=O)CCl + [H]	92.9
carboxy	CN(CC1CC1)C(=O)CC(=O)O	CN([CH]C1CC1)C(=O)CC(=O)O + [H]	93.6

substituent	molecule	product	bond dissociation enthalpy (kcal/mol)
ethynyl	C#Cc1cccc(Cl)n1	C#Cc1cc[c]c(Cl)n1 + [H]	114.9
bromo	Clc1cccc(Br)n1	Clc1[c]ccc(Br)n1 + [H]	115.4
acetyl	CC(=O)c1cccc(Cl)n1	CC(=O)c1cc[c]c(Cl)n1 + [H]	114.9
isopropyl	CC(C)c1cccc(Cl)n1	CC(C)c1cc[c]c(Cl)n1 + [H]	114.8
phenyl	Clc1cccc(-c2ccccc2)n1	Clc1[c]ccc(-c2ccccc2)n1 + [H]	115.0
fluoro	Fc1cccc(Cl)n1	Fc1cc[c]c(Cl)n1 + [H]	116.1
H	Clc1ccccn1 (2-chloropyridine)	Clc1[c]cccn1 + [H]	114.5
hydroxy	Oc1cccc(Cl)n1	Oc1cc[c]c(Cl)n1 + [H]	116.1
nitro	O=[N+]([O-])c1cccc(Cl)n1	O=[N+]([O-])c1cc[c]c(Cl)n1 + [H]	115.6
hydroxymethyl	OCc1cccc(Cl)n1	OCc1cc[c]c(Cl)n1 + [H]	115.4
benzyl	Clc1cccc(Cc2ccccc2)n1	Clc1[c]ccc(Cc2ccccc2)n1 + [H]	114.9
methoxy	COc1cccc(Cl)n1	COc1cc[c]c(Cl)n1 + [H]	116.0
cyclopropyl	Clc1cccc(C2CC2)n1	Clc1[c]ccc(C2CC2)n1 + [H]	115.1
mercapto	Sc1cccc(Cl)n1	Sc1cc[c]c(Cl)n1 + [H]	115.5
acetamido	CC(=O)Nc1cccc(Cl)n1	CC(=O)Nc1cc[c]c(Cl)n1 + [H]	115.7
carbamoyl	NC(=O)c1cccc(Cl)n1	NC(=O)c1cc[c]c(Cl)n1 + [H]	115.1
cyano	N#Cc1cccc(Cl)n1	N#Cc1cc[c]c(Cl)n1 + [H]	115.2
methylsulfonyl	CS(=O)(=O)c1cccc(Cl)n1	CS(=O)(=O)c1cc[c]c(Cl)n1 + [H]	115.2
methoxycarbonyl	COC(=O)c1cccc(Cl)n1	COC(=O)c1cc[c]c(Cl)n1 + [H]	114.8
carboxy	O=C(O)c1cccc(Cl)n1	O=C(O)c1cc[c]c(Cl)n1 + [H]	115.5

Deprotonation enthalpy:

substituent	molecule	product	deprotonation enthalpy (kcal/mol)
acetyl	CC(=O)CNC(=O)C(N)C1CC1	CC(=O)[CH-]NC(=O)C(N)C1CC1	352.1
methoxycarbonyl	COC(=O)CNC(=O)C(N)C1CC1	COC(=O)[CH-]NC(=O)C(N)C1CC1	362.8
carbamoyl	NC(=O)CNC(=O)C(N)C1CC1	NC(=O)[CH-]NC(=O)C(N)C1CC1	363.8
nitro	NC(C(=O)NC[N+](=O)[O-])C1CC1	NC(C(=O)N[CH-][N+](=O)[O-])C1CC1	344.6
formyl	NC(C(=O)NCC=O)C1CC1	NC(C(=O)N[CH-]C=O)C1CC1	349.6
cyano	N#CCNC(=O)C(N)C1CC1	N#C[CH-]NC(=O)C(N)C1CC1	364.9
methylsulfonyl	CS(=O)(=O)CNC(=O)C(N)C1CC1	CS(=O)(=O)[CH-]NC(=O)C(N)C1CC1	360.9
carboxy	NC(C(=O)NCC(=O)O)C1CC1	NC(C(=O)N[CH-]C(=O)O)C1CC1	355.2